# Geometry, computed (isolated molecules, Å, at the energy minimum)

## C=C[C@@H](S/C=C\C=O)c1ccc(OC)cc1, C13H14O2S

30
C13H14O2S
S -1.7915 -0.8020 -0.9094
C -0.1649 1.3614 0.7624
O 2.5470 3.7295 0.5156
H 0.2329 -1.8873 -0.2106
C 2.4903 1.3689 -0.0663
O -4.9776 -2.2921 -3.5291
C -4.0752 -1.9422 -2.7969
C -0.3830 -1.1056 0.2338
H -3.6038 -0.9515 -2.9244
H -0.9635 -3.0332 3.0673
H -1.2003 1.3717 1.0767
H 3.9942 3.5077 -0.9550
H -3.9649 -3.7570 -1.6034
H -0.0209 -3.4760 1.5401
C 1.7306 0.2010 -0.1278
C 1.9076 2.5372 0.4133
C -3.5367 -2.7712 -1.7221
H -2.2000 -3.0309 -0.1167
H 4.2253 4.7940 0.2486
C 3.8985 3.7707 0.0995
C -2.5542 -2.3661 -0.8957
H -1.4541 -0.8277 2.1357
H 2.1883 -0.7035 -0.5070
C 0.4070 0.1766 0.2855
C -0.8658 -1.5464 1.5772
C -0.6080 -2.7501 2.0876
H 3.5177 1.3492 -0.3940
H 4.5156 3.0997 0.6990
C 0.5726 2.5280 0.8260
H 0.1371 3.4472 1.1901

Rotational constants (GHz): 0.970, 0.189, 0.170

## C=C[C@@H](S/C=C/CC#N)C(F)F, C8H9F2NS

21
C8H9F2NS
H 0.4259 -1.8618 1.5855
H -1.8557 1.0832 -2.0905
C 0.9501 0.7826 1.2086
C 1.7544 1.7996 1.9936
H -1.4274 -0.5869 -4.0066
C -0.2565 -1.1936 2.0946
C -0.1429 0.2558 -1.2043
C -1.5000 -0.9057 -2.9652
F 2.3416 1.1923 3.0525
C -1.1812 0.2380 -2.0398
S 0.2647 1.6574 -0.2427
H 0.5297 -0.5920 -1.1327
C -0.1197 0.1286 2.0178
C -0.6159 -2.0540 -2.7741
N 0.1000 -2.9436 -2.5948
H -1.0544 -1.6409 2.6682
H -2.5283 -1.2362 -2.8108
H 1.6575 0.0388 0.8370
H -0.8120 0.7909 2.5216
F 0.9411 2.7693 2.4862
H 2.5288 2.2781 1.3959

Rotational constants (GHz): 1.532, 0.377, 0.337

## C=C[C@@H](S/C=C\CC#N)[C@@H]1CO1, C9H11NOS

23
C9H11NOS
N -0.2951 2.4754 -4.4159
H -1.0785 -0.1039 -2.7899
C 0.1480 -1.2549 1.0719
H 3.2113 -0.9293 -0.6182
C -0.4180 -0.7542 2.3652
C 2.4936 -1.4234 0.0224
C -0.8479 1.7665 -3.6894
H -1.3710 -1.1840 2.6496
H -2.5726 0.7670 -3.1021
C 1.4614 -0.6378 0.6868
H 2.3050 -2.4692 -0.1861
H 0.2727 -2.3392 1.1270
C -1.5444 0.8816 -2.7535
H -1.6979 2.4791 -1.2256
O 2.6010 -1.0970 1.4147
C -1.2703 0.6805 -0.2660
C -1.5066 1.4217 -1.3524
H -1.2634 1.1388 0.7153
H 1.1230 0.5897 2.9063
C 0.1636 0.1541 3.1474
H 1.4425 0.4335 0.5149
H -0.3038 0.4616 4.0714
S -1.0527 -1.0564 -0.2937

Rotational constants (GHz): 1.287, 0.418, 0.368